A relaxed molecule: computed positions (Å); atoms in the order of the SMILES, hydrogens last

atom,x (Å),y (Å),z (Å)
C1,-0.336,-0.511,2.700
C2,0.179,0.076,1.426
O3,1.124,0.792,1.281
O4,-0.629,-0.330,0.383
N5,-0.247,0.194,-0.857
C6,0.855,-0.532,-1.492
N7,0.500,-1.826,-1.997
C8,-0.408,1.545,-1.037
O9,0.049,2.151,-1.975
O10,-1.202,2.091,-0.099
H11,0.338,-0.251,3.508
H12,-0.418,-1.591,2.607
H13,-1.330,-0.116,2.900
H14,1.662,-0.636,-0.768
H15,1.186,0.113,-2.299
H16,-0.241,-1.755,-2.679
H17,0.182,-2.433,-1.255
H18,-1.266,3.021,-0.343

Bonds of each atom but hydrogen, with their lengths:
C1: C2 1.494, H11 1.084, H12 1.087, H13 1.088
C2: C1 1.494, O3 1.194, O4 1.380
O3: C2 1.194
O4: C2 1.380, N5 1.399
N5: O4 1.399, C6 1.464, C8 1.372
C6: N5 1.464, N7 1.434, H14 1.089, H15 1.085
N7: C6 1.434, H16 1.010, H17 1.010
C8: N5 1.372, O9 1.207, O10 1.345
O9: C8 1.207
O10: C8 1.345, H18 0.964

Double bonds: C2=O3, C8=O9

SMILES: CC(=O)ON(CN)C(=O)O